**Tautomers, computed (isolated molecules, 298.15 K, ±2 to 4 kJ/mol)**

| tautomer A | tautomer B | ΔH (A to B) (kJ/mol) | ΔG (A to B) (kJ/mol) | B at equilibrium (%) |
| --- | --- | --- | --- | --- |
| CC(C)(C)CC(Nc1c[nH]c(B(O)OC=NO)n1)Oc1ncn[nH]1 | CC(C)(C)CC(Nc1c[nH]c(B(O)OC=NO)n1)Oc1nnc[nH]1 | 27 | 27 | <1 |
| CC(C)(C)CC(Nc1c[nH]c(B(O)OCN=O)n1)Oc1nc[nH]n1 | CC(C)(C)CC(Nc1c[nH]c(B(O)OC=NO)n1)Oc1nnc[nH]1 | -60 | -61 | >99 |
| CC(C)(C)CC(Nc1cnc(B(O)OC=NO)[nH]1)Oc1nnc[nH]1 | CC(C)(C)CC(Nc1c[nH]c(B(O)OC=NO)n1)Oc1nnc[nH]1 | -26 | -25 | >99 |
| CC(C)(C)CC(Nc1cnc(B(O)OCN=O)[nH]1)Oc1nnc[nH]1 | CC(C)(C)CC(Nc1c[nH]c(B(O)OC=NO)n1)Oc1nnc[nH]1 | -84 | -82 | >99 |
| CC(C)(C)CCc1cnn[nH]1 | CC(C)(C)CCc1c[nH]nn1 | -2 | -2 | 65 |
| CC(C)(C)CCc1cn[nH]n1 | CC(C)(C)CCc1c[nH]nn1 | 14 | 15 | <1 |
| CC(C)(C)C=Cc1cc(NC(=O)n2nnnc2F)c2c(c1)SNN2 | CC(C)(C)CCc1cc(NC(=O)n2nnnc2F)c2nnsc2c1 | -119 | -117 | >99 |
| CC(C)(C)CC=c1cc(NC(=O)n2nnnc2F)c2c(c1)SNN=2 | CC(C)(C)CCc1cc(NC(=O)n2nnnc2F)c2nnsc2c1 | -124 | -123 | >99 |
| CC(C)(C)C=Cc1cc(N=C(O)n2nnnc2F)c2c(c1)SNN2 | CC(C)(C)CCc1cc(NC(=O)n2nnnc2F)c2nnsc2c1 | -202 | -201 | >99 |
| CC(C)(C)CCc1cc(N=C(O)n2nnnc2F)c2nnsc2c1 | CC(C)(C)CCc1cc(NC(=O)n2nnnc2F)c2nnsc2c1 | -76 | -77 | >99 |